Conformers, computed (isolated molecules, atoms numbered as in the SMILES, hydrogens last, machine-learned potential, ±0.1 kcal/mol):

C[C@H](CC=O)OC(=O)CCl

conformer,shape,energy above the lowest (kcal/mol)
1,C1-C2-C3-C4 174°; C2-C3-C4-O5 -8°; C1-C2-O6-C7 -85°; C2-O6-C7-O8 2°; O6-C7-C9-Cl10 -53°,0.00
2,C1-C2-C3-C4 72°; C2-C3-C4-O5 2°; C1-C2-O6-C7 -160°; C2-O6-C7-O8 -2°; O6-C7-C9-Cl10 174°,0.04
3,C1-C2-C3-C4 174°; C2-C3-C4-O5 -7°; C1-C2-O6-C7 -87°; C2-O6-C7-O8 7°; O6-C7-C9-Cl10 -170°,0.09
4,C1-C2-C3-C4 72°; C2-C3-C4-O5 3°; C1-C2-O6-C7 -81°; C2-O6-C7-O8 -1°; O6-C7-C9-Cl10 177°,0.55
5,C1-C2-C3-C4 177°; C2-C3-C4-O5 -126°; C1-C2-O6-C7 -84°; C2-O6-C7-O8 3°; O6-C7-C9-Cl10 54°,1.09

O=C[C@](O/C=N/O/C=N\O)(Oc1nnon1)C(F)(F)F

conformer,shape,energy above the lowest (kcal/mol)
1,O1-C2-C3-O4 154°; C2-C3-O4-C5 -55°; C3-O4-C5-N6 4°; C5-N6-O7-C8 174°; N6-O7-C8-N9 179°,0.00
2,O1-C2-C3-O4 154°; C2-C3-O4-C5 -171°; C3-O4-C5-N6 -170°; C5-N6-O7-C8 179°; N6-O7-C8-N9 180°,1.00
3,O1-C2-C3-O4 -150°; C2-C3-O4-C5 38°; C3-O4-C5-N6 6°; C5-N6-O7-C8 -176°; N6-O7-C8-N9 -180°,1.70
4,O1-C2-C3-O4 -58°; C2-C3-O4-C5 -53°; C3-O4-C5-N6 2°; C5-N6-O7-C8 178°; N6-O7-C8-N9 -180°,1.70
5,O1-C2-C3-O4 -56°; C2-C3-O4-C5 -52°; C3-O4-C5-N6 2°; C5-N6-O7-C8 179°; N6-O7-C8-N9 -179°,2.21